Computed isomers of C5H9NO3 (gas phase, 298.15 K, ±0.008 eV)

isomer,relative enthalpy (eV)
N[C@H]1C[C@H](C(=O)O)CO1,0.000
N[C@H]1C[C@@H](C(=O)O)CO1,0.004